**Calculated reaction thermochemistry (isolated molecules, 298.15 K, from a machine-learned potential, ±0.6 kcal/mol)**

reaction: type; ΔH (kcal/mol)
- C=CCc1ccno1 + hydrogen chloride, Cl → CC(Cl)Cc1ccno1: addition of hydrogen chloride to the C=C bond; -17.7